Relaxed molecules: computed positions (bohr); atoms in no particular order

{"atoms": ["H", "C", "C", "C", "H", "C", "H", "C", "H", "H", "O", "C", "O", "C", "H", "H", "O", "H", "H", "C", "C", "H", "H", "C", "H", "C"],
 "positions": [[-2.589, 0.901, -4.012], [-2.038, -5.969, 0.113], [1.224, 3.127, 0.451], [1.71, 3.049, 3.248], [2.299, -0.676, -4.591], [-1.775, -6.277, -2.41], [-2.173, 3.587, 4.63], [-0.23, 3.307, 5.192], [-1.771, -7.901, -3.628], [-1.969, -2.33, 2.352], [-1.459, -4.003, -3.573], [1.554, 0.912, -3.522], [0.793, 0.871, 4.559], [-1.882, -3.301, 0.568], [1.586, 2.58, -4.738], [0.319, 3.996, 7.039], [-3.385, 2.989, 0.505], [3.63, 3.555, 3.767], [3.313, -0.323, -0.054], [-1.159, 0.443, -2.602], [-1.413, 2.264, -0.373], [-2.31, -7.443, 1.485], [1.402, 5.09, -0.191], [3.012, 1.441, -1.081], [4.845, 2.315, -1.412], [-1.535, -2.205, -1.724]]}

Bonds of each atom but hydrogen, with their lengths:
C2: C6 2.555, C14 2.711, H22 2.032
C3: C4 2.840, C21 2.894, H23 2.073, C24 2.896
C4: C3 2.840, C8 2.758, O13 2.702, H18 2.052
C6: C2 2.555, H9 2.030, O11 2.574
C8: C4 2.758, H7 2.042, O13 2.717, H16 2.046
O11: C6 2.574, C26 2.580
C12: H5 2.054, H15 2.064, C20 2.903, C24 2.892
O13: C4 2.702, C8 2.717
C14: C2 2.711, H10 2.033, C26 2.564
O17: C21 2.277
C20: H1 2.060, C12 2.903, C21 2.889, C26 2.815
C21: C3 2.894, O17 2.277, C20 2.889
C24: C3 2.896, C12 2.892, H19 2.063, H25 2.058
C26: O11 2.580, C14 2.564, C20 2.815

Double bond: O17=C21
Aromatic bonds: C2:C6, C2:C14, C6:O11, O11:C26, C14:C26

C3 [C@@H]: H23, C4, C24 clockwise seen from C21

SMILES: O=C1[C@@H]([C@H]2CO2)CC[C@H]1c1ccco1

Atoms in the order of the SMILES: O17, C21, C3, C4, C8, O13, C24, C12, C20, C26, C14, C2, C6, O11

{"atoms": ["O", "H", "C", "O", "O", "S", "C", "H", "O", "C", "H", "H", "O", "H", "H", "C", "H", "H", "S", "C"],
 "positions": [[0.837, -0.535, 4.629], [-4.856, 1.141, -2.891], [-0.375, 0.336, 2.932], [0.543, 2.063, 1.273], [-0.77, -3.568, -0.649], [-3.116, -2.214, -0.551], [4.545, 0.002, 0.309], [6.503, 0.056, 0.914], [-5.473, -3.533, -0.558], [3.206, 2.32, 1.232], [-3.828, -1.572, 3.75], [5.743, 1.97, -3.511], [4.123, 4.319, 1.657], [-1.447, 1.16, -2.928], [3.637, -1.716, 0.968], [-3.145, 0.014, -3.024], [-3.16, -1.107, -4.75], [-4.241, 1.302, 2.022], [4.326, -0.089, -3.117], [-3.051, -0.352, 2.292]]}

Bonds of each atom but hydrogen, with their lengths:
O1: C3 2.260
C3: O1 2.260, O4 2.565, C20 2.836
O4: C3 2.565, C10 2.676
O5: S6 2.710
S6: O5 2.710, O9 2.701, C16 3.329, C20 3.399
C7: H8 2.050, C10 2.832, H15 2.052, S19 3.434
O9: S6 2.701
C10: O4 2.676, C7 2.832, O13 2.240
O13: C10 2.240
C16: H2 2.053, S6 3.329, H14 2.051, H17 2.058
S19: C7 3.434, H12 2.530
C20: C3 2.836, S6 3.399, H11 2.054, H18 2.055

Double bonds: O1=C3, O5=S6, S6=O9, C10=O13

SMILES: CS(=O)(=O)CC(=O)OC(=O)CS

Atoms in the order of the SMILES: C16, S6, O5, O9, C20, C3, O1, O4, C10, O13, C7, S19

{"atoms": ["C", "C", "H", "H", "C", "H", "H", "H", "H", "C", "C", "C", "C", "C", "H", "H", "H", "C", "H", "H", "O", "O", "H", "H", "H"],
 "positions": [[4.619, -1.617, 3.619], [-2.01, -2.056, -0.905], [2.659, -4.332, 1.088], [-4.48, -4.556, -0.676], [1.405, 0.739, 0.762], [-2.568, 0.973, 1.64], [-0.402, 0.558, -5.242], [1.93, -4.739, 4.43], [-4.519, 5.376, -3.19], [-4.012, 4.026, -1.743], [-0.494, 2.442, -4.417], [-2.072, 2.446, -2.062], [2.601, -3.504, 2.952], [-1.382, 0.582, 0.001], [2.572, 0.031, -0.786], [5.306, -1.582, 5.54], [-1.268, 3.747, -5.806], [1.969, -0.737, 3.125], [0.899, -0.167, 4.775], [1.884, 2.728, 1.04], [-4.203, -2.909, 0.064], [-0.77, -3.277, -2.373], [1.442, 3.012, -4.004], [6.021, -1.193, 2.198], [-5.13, 4.007, -0.032]]}

Bonds of each atom but hydrogen, with their lengths:
C1: C13 2.842, H16 2.040, C18 2.836, H24 2.041
C2: C14 2.859, O21 2.545, O22 2.277
C5: C14 2.893, H15 2.064, C18 2.843, H20 2.065
C10: H9 2.043, C12 2.522, H25 2.044
C11: H7 2.059, C12 2.835, H17 2.057, H23 2.060
C12: C10 2.522, C11 2.835, C14 2.865
C13: C1 2.842, H3 2.040, H8 2.040, C18 2.844
C14: C2 2.859, C5 2.893, H6 2.061, C12 2.865
C18: C1 2.836, C5 2.843, C13 2.844, H19 2.048
O21: C2 2.545, H4 1.827
O22: C2 2.277

Double bonds: C2=O22, C10=C12

C14 [C@H]: H6, C5, C2 anticlockwise seen from C12

SMILES: C=C(C)[C@H](CC1CC1)C(=O)O

Atoms in the order of the SMILES: C10, C12, C11, C14, C5, C18, C1, C13, C2, O22, O21

{"atoms": ["C", "C", "F", "O", "F", "C", "F", "O", "O", "C", "H", "C", "C", "H", "H", "H", "H"],
 "positions": [[2.275, -2.195, 2.958], [-0.352, 2.301, -4.482], [2.222, -2.648, 5.441], [-0.601, 4.727, -5.204], [2.253, -4.437, 1.784], [0.009, -0.186, -0.631], [4.465, -1.077, 2.428], [-0.241, 0.567, -5.95], [-4.043, -0.747, 4.101], [-0.24, 2.082, -1.695], [-2.642, -3.844, 2.396], [-2.416, -1.856, 2.972], [0.047, -0.58, 2.173], [-0.663, 4.719, -7.027], [0.119, -1.836, -1.841], [-0.369, 3.803, -0.601], [0.176, 1.211, 3.177]]}

Bonds of each atom but hydrogen, with their lengths:
C1: F3 2.525, F5 2.531, F7 2.515, C13 2.862
C2: O4 2.543, O8 2.275, C10 2.798
F3: C1 2.525
O4: C2 2.543, H14 1.824
F5: C1 2.531
C6: C10 2.518, C13 2.832, H15 2.049
F7: C1 2.515
O8: C2 2.275
O9: C12 2.270
C10: C2 2.798, C6 2.518, H16 2.043
C12: O9 2.270, H11 2.082, C13 2.887
C13: C1 2.862, C6 2.832, C12 2.887, H17 2.057

Double bonds: C2=O8, C6=C10, O9=C12

C13 [C@H]: H17, C6, C1 anticlockwise seen from C12
C6=C10 E: C13 and C2 on opposite sides

SMILES: O=C[C@H](/C=C/C(=O)O)C(F)(F)F

Atoms in the order of the SMILES: O9, C12, C13, C6, C10, C2, O8, O4, C1, F7, F3, F5

{"atoms": ["H", "C", "N", "H", "C", "H", "H", "H", "H", "H", "C", "C", "H", "H", "C", "Si", "H", "Si", "H", "H", "H"],
 "positions": [[-3.044, -1.859, 2.488], [-2.013, -0.137, 1.986], [0.364, -0.901, 0.842], [-5.544, 1.874, 1.1], [0.355, -2.692, -1.054], [1.628, 0.508, 0.606], [-4.289, 3.649, -2.923], [-3.591, 2.631, 6.132], [-1.167, 2.101, -2.693], [5.534, -0.777, -6.015], [-3.677, 1.479, 0.346], [2.142, -3.032, -2.837], [1.853, -4.63, -4.082], [-0.192, -0.318, 6.887], [-3.002, 2.467, -1.869], [4.939, -1.016, -3.301], [4.43, 1.547, -2.279], [-1.269, 1.505, 5.078], [-1.269, -3.941, -0.956], [7.218, -1.973, -2.0], [0.59, 3.517, 4.543]]}

Bonds of each atom but hydrogen, with their lengths:
C2: H1 2.069, N3 2.746, C11 2.841, Si18 3.579
N3: C2 2.746, C5 2.608, H6 1.908
C5: N3 2.608, C12 2.547, H19 2.051
C11: C2 2.841, H4 2.052, C15 2.518
C12: C5 2.547, H13 2.046, Si16 3.479
C15: H7 2.041, H9 2.045, C11 2.518
Si16: H10 2.789, C12 3.479, H17 2.806, H20 2.793
Si18: C2 3.579, H8 2.788, H14 2.785, H21 2.791

Double bonds: C5=C12, C11=C15

C2 [C@H]: H1, Si18, N3 anticlockwise seen from C11
C5=C12 Z: N3 and Si16 on the same side

SMILES: C=C[C@H]([SiH3])N/C=C\[SiH3]

Atoms in the order of the SMILES: C15, C11, C2, Si18, N3, C5, C12, Si16

{"atoms": ["C", "H", "H", "H", "H", "C", "C", "H", "C", "H", "C", "C", "C", "S", "O", "N", "H", "C", "H", "H", "H", "H"],
 "positions": [[3.385, -6.409, -3.028], [3.08, -5.005, -4.497], [-4.207, 1.67, 1.12], [-2.248, 2.765, -2.991], [-2.636, 3.641, 5.16], [-0.309, -1.242, -0.344], [-2.497, 2.787, 1.185], [3.209, -2.621, 1.089], [-0.127, 6.128, 3.444], [-4.042, 5.945, 3.219], [-0.119, 1.429, 0.385], [-1.312, 3.411, -1.298], [1.454, -2.981, 0.1], [0.85, -6.159, -0.778], [-1.533, -6.169, -2.247], [1.736, 7.27, 3.446], [5.179, -6.107, -2.068], [-2.455, 4.639, 3.367], [3.308, -8.309, -3.807], [1.604, 1.994, 1.33], [-2.01, -1.856, -1.318], [-0.312, 5.183, -1.465]]}

Bonds of each atom but hydrogen, with their lengths:
C1: H2 2.055, S14 3.399, H17 2.057, H19 2.055
C6: C11 2.775, C13 2.516, H21 2.054
C7: H3 2.044, C11 2.853, C12 2.821, C18 2.862
C9: N16 2.185, C18 2.765
C11: C6 2.775, C7 2.853, C12 2.861, H20 2.045
C12: H4 2.040, C7 2.821, C11 2.861, H22 2.042
C13: C6 2.516, H8 2.046, S14 3.352
S14: C1 3.399, C13 3.352, O15 2.799
O15: S14 2.799
N16: C9 2.185
C18: H5 2.060, C7 2.862, C9 2.765, H10 2.061

Double bonds: C6=C13, S14=O15
Triple bond: C9#N16

C13=C6 E: S14 and C11 on opposite sides

SMILES: C[S@](=O)/C=C/[C@H]1C[C@@H]1CC#N

Atoms in the order of the SMILES: C1, S14, O15, C13, C6, C11, C12, C7, C18, C9, N16

{"atoms": ["H", "O", "C", "H", "C", "H", "H", "F", "H", "H", "H", "N", "C", "C", "C", "H", "C", "C", "H", "C", "C", "C", "H", "H", "O", "C", "C", "H"],
 "positions": [[-4.69, -2.839, 4.335], [-0.142, 3.873, -0.096], [0.565, -0.366, 1.569], [-2.865, -0.879, -9.317], [0.922, -4.903, 2.027], [-2.87, 1.283, 2.936], [-2.479, 4.905, -2.915], [-2.432, -7.131, 3.882], [3.709, 5.353, 2.418], [4.54, 3.59, 6.575], [2.89, 0.637, 5.701], [-1.764, -0.666, -7.786], [-2.844, -2.733, 3.472], [3.068, 3.468, 2.899], [-2.181, 1.438, -6.344], [-0.984, -2.212, -7.023], [1.72, 2.119, 0.795], [-1.815, -0.449, 2.692], [0.427, -0.102, -3.445], [-1.448, -4.917, 3.128], [-1.183, 3.425, -2.367], [1.914, -2.599, 1.245], [3.768, -2.544, 0.376], [1.943, -6.653, 1.793], [-3.55, 3.145, -7.06], [3.517, 2.509, 5.179], [-0.796, 1.462, -3.917], [3.061, 1.79, -0.751]]}

Bonds of each atom but hydrogen, with their lengths:
O2: C17 2.709, C21 2.538
C3: C17 2.848, C18 2.633, C22 2.629
C5: C20 2.613, C22 2.628, H24 2.040
F8: C20 2.537
N12: H4 1.898, C15 2.585, H16 1.892
C13: H1 2.041, C18 2.624, C20 2.615
C14: H9 2.048, C17 2.840, C26 2.514
C15: N12 2.585, O25 2.302, C27 2.794
C17: O2 2.709, C3 2.848, C14 2.840, H28 2.073
C18: C3 2.633, H6 2.043, C13 2.624
C20: C5 2.613, F8 2.537, C13 2.615
C21: O2 2.538, H7 2.042, C27 2.531
C22: C3 2.629, C5 2.628, H23 2.048
O25: C15 2.302
C26: H10 2.041, H11 2.042, C14 2.514
C27: C15 2.794, H19 2.041, C21 2.531

Double bonds: C14=C26, C15=O25, C21=C27
Aromatic bonds: C3:C18, C3:C22, C5:C20, C5:C22, C13:C18, C13:C20

C17 [C@H]: H28, O2, C3 anticlockwise seen from C14
C21=C27 E: O2 and C15 on opposite sides

SMILES: C=C[C@H](O/C=C/C(N)=O)c1ccc(F)cc1

Atoms in the order of the SMILES: C26, C14, C17, O2, C21, C27, C15, N12, O25, C3, C18, C13, C20, F8, C5, C22

{"atoms": ["O", "C", "H", "O", "C", "H", "C", "H", "H", "C", "H", "H", "C", "H", "C", "C", "F", "H", "C", "C", "H", "H", "H", "C"],
 "positions": [[-1.291, 2.204, -5.877], [-2.889, -1.892, -4.767], [-1.722, -3.561, -4.432], [3.969, 0.042, 4.932], [-3.847, -0.81, -2.29], [-0.438, -0.83, -7.983], [-0.789, 1.84, 0.188], [6.521, 2.066, 6.866], [-4.492, -2.511, -5.917], [-0.868, -2.628, 0.932], [-1.672, -4.47, 0.567], [1.92, 3.974, 2.304], [-1.812, -0.513, -0.339], [5.93, 3.232, 3.774], [2.084, -0.003, 3.189], [1.054, -2.38, 2.682], [-5.682, -2.484, -1.393], [1.789, -3.999, 3.689], [5.071, 2.418, 5.462], [-1.414, -0.03, -6.322], [-1.491, 3.488, -0.796], [-4.779, 0.993, -2.626], [3.679, 3.735, 6.224], [1.163, 2.116, 1.938]]}

Bonds of each atom but hydrogen, with their lengths:
O1: C20 2.281
C2: H3 2.064, C5 2.868, H9 2.068, C20 2.839
O4: C15 2.568, C19 2.672
C5: C2 2.868, C13 2.835, F17 2.641, H22 2.057
C7: C13 2.619, H21 2.044, C24 2.636
C10: H11 2.043, C13 2.642, C16 2.611
C13: C5 2.835, C7 2.619, C10 2.642
C15: O4 2.568, C16 2.640, C24 2.627
C16: C10 2.611, C15 2.640, H18 2.043
F17: C5 2.641
C19: O4 2.672, H8 2.049, H14 2.062, H23 2.062
C20: O1 2.281, C2 2.839, H6 2.086
C24: C7 2.636, H12 2.039, C15 2.627

Double bond: O1=C20
Aromatic bonds: C7:C13, C7:C24, C10:C13, C10:C16, C15:C16, C15:C24

C5 [C@H]: H22, F17, C2 anticlockwise seen from C13

SMILES: COc1ccc([C@H](F)CC=O)cc1

Atoms in the order of the SMILES: C19, O4, C15, C16, C10, C13, C5, F17, C2, C20, O1, C7, C24